Reaction enthalpies from bond strengths, computed (isolated molecules, 298.15 K, bond dissociation enthalpies in kcal/mol, machine-learned potential, ±0.6 kcal/mol)

CC(C)CC(C)c1ccccc1 + S (hydrogen sulfide) → CS (methanethiol) + CC(C)CCc1ccccc1: ΔH 5.9 kcal/mol
  broken: C-C in CC(C)CC(C)c1ccccc1 77.0, S-H in S (hydrogen sulfide) 90.9
  formed: C-S in CS (methanethiol) 74.4, C-H in CC(C)CCc1ccccc1 87.6